## Isomers of C15H32N2O2Si2 (calculated, gas phase, 298.15 K, ±0.3 kcal/mol)

isomer,enthalpy above the lowest of these (kcal/mol)
C[Si](C)(C)N(C(=O)[C@@H]1[C@H]2CCCC[C@@H]2[C@@H]1NO)[Si](C)(C)C,5.1
C[Si](C)(C)N(C(=O)[C@@H]1[C@@H]2CCCC[C@H]2[C@H]1NO)[Si](C)(C)C,8.4
C[Si](C)(C)N(C(=O)[C@@H]1[C@@H]2CCCC[C@H]2[C@@H]1NO)[Si](C)(C)C,4.8
C[Si](C)(C)N(C(=O)[C@@H]1[C@@H]2CCCC[C@@H]2[C@H]1NO)[Si](C)(C)C,0.0